Computed positions (Å), a relaxed molecule. Atoms in the order of the SMILES, hydrogens last

atom x y z
C1 0.124 0.439 1.721
C2 -0.637 -0.257 0.597
C3 0.255 -1.154 -0.270
C4 1.444 -0.462 -0.898
N5 2.537 -1.233 -1.073
O6 1.443 0.710 -1.256
P7 -1.652 0.858 -0.410
O8 -2.302 0.149 -1.512
O9 -2.676 1.501 0.626
O10 -0.760 2.103 -0.741
H11 0.622 -0.297 2.354
H12 -0.554 1.019 2.345
H13 0.878 1.117 1.325
H14 -1.386 -0.921 1.036
H15 0.609 -1.993 0.331
H16 -0.338 -1.563 -1.092
H17 2.536 -2.206 -0.836
H18 3.315 -0.849 -1.579
H19 -3.573 1.258 0.381
H20 0.116 1.782 -1.051

SMILES: C[C@H](CC(N)=O)P(=O)(O)O